**Computed enthalpies of isomers (gas phase, 298.15 K, from a machine-learned potential, ±0.2 kcal/mol)**

C6H10N2O3

isomer: ΔH relative to the lowest isomer listed (kcal/mol)
NCCC(=O)/C=C\C[N+](=O)[O-]: 0.0
NCCC(=O)/C=C/C[N+](=O)[O-]: 0.2

C7H10FN5O4S2

NS(=O)(=O)[C@]1(O)C[C@@H]1N(O)[C@@H](F)Sc1nccnn1: 0.0
NS(=O)(=O)[C@]1(O)C[C@H]1N(O)[C@H](F)Sc1nccnn1: 0.6
NS(=O)(=O)[C@]1(O)C[C@H]1N(O)[C@@H](F)Sc1nccnn1: 1.0
NS(=O)(=O)[C@]1(O)C[C@@H]1N(O)[C@H](F)Sc1nccnn1: 2.4